Computed deprotonation enthalpy by substituent (isolated molecules, 298.15 K, from a machine-learned potential, ±2 kJ/mol)

substituent: molecule | product | deprotonation enthalpy (kJ/mol)
methylsulfonyl: CC(C)(C)CC(=O)NCS(C)(=O)=O | CC(C)(C)[CH-]C(=O)NCS(C)(=O)=O | 1502.9
nitro: CC(C)(C)CC(=O)NC[N+](=O)[O-] | CC(C)(C)[CH-]C(=O)NC[N+](=O)[O-] | 1506.9
chloro: CC(C)(C)CC(=O)NCCl | CC(C)(C)[CH-]C(=O)NCCl | 1514.0
hydroxymethyl: CC(C)(C)CC(=O)NCCO | CC(C)(C)[CH-]C(=O)NCCO | 1522.1
trifluoromethyl: CC(C)(C)CC(=O)NCC(F)(F)F | CC(C)(C)[CH-]C(=O)NCC(F)(F)F | 1528.3
hydroxy: CC(C)(C)CC(=O)NCO | CC(C)(C)[CH-]C(=O)NCO | 1528.5
mercapto: CC(C)(C)CC(=O)NCS | CC(C)(C)[CH-]C(=O)NCS | 1531.2
formyl: CC(C)(C)CC(=O)NCC=O | CC(C)(C)[CH-]C(=O)NCC=O | 1533.2
methylthio: CSCNC(=O)CC(C)(C)C | CSCNC(=O)[CH-]C(C)(C)C | 1533.5
acetyl: CC(=O)CNC(=O)CC(C)(C)C | CC(=O)CNC(=O)[CH-]C(C)(C)C | 1535.1
amino: CC(C)(C)CC(=O)NCN | CC(C)(C)[CH-]C(=O)NCN | 1548.6
isopropenyl: C=C(C)CNC(=O)CC(C)(C)C | C=C(C)CNC(=O)[CH-]C(C)(C)C | 1549.2
4-methoxyphenyl: COc1ccc(CNC(=O)CC(C)(C)C)cc1 | COc1ccc(CNC(=O)[CH-]C(C)(C)C)cc1 | 1551.2
methoxycarbonyl: COC(=O)CNC(=O)CC(C)(C)C | COC(=O)CNC(=O)[CH-]C(C)(C)C | 1551.8
aminomethyl: CC(C)(C)CC(=O)NCCN | CC(C)(C)[CH-]C(=O)NCCN | 1552.2
vinyl: C=CCNC(=O)CC(C)(C)C | C=CCNC(=O)[CH-]C(C)(C)C | 1554.3
dimethylamino: CN(C)CNC(=O)CC(C)(C)C | CN(C)CNC(=O)[CH-]C(C)(C)C | 1559.6
tert-butyl: CC(C)(C)CNC(=O)CC(C)(C)C | CC(C)(C)[CH-]C(=O)NCC(C)(C)C | 1560.5
ethyl: CCCNC(=O)CC(C)(C)C | CCCNC(=O)[CH-]C(C)(C)C | 1564.3
methyl: CCNC(=O)CC(C)(C)C | CCNC(=O)[CH-]C(C)(C)C | 1567.3

nitro: O=[N+]([O-])C1C=C1 | O=[N+]([O-])[C-]1C=C1 | 1585.4
methylsulfonyl: CS(=O)(=O)C1C=C1 | CS(=O)(=O)[C-]1C=C1 | 1589.3
methylsulfinyl: CS(=O)C1C=C1 | CS(=O)[C-]1C=C1 | 1618.1
cyano: N#CC1C=C1 | N#C[C-]1C=C1 | 1618.3
formyl: O=CC1C=C1 | O=C[C-]1C=C1 | 1625.9
acetyl: CC(=O)C1C=C1 | CC(=O)[C-]1C=C1 | 1632.4
carboxy: O=C(O)C1C=C1 | O=C(O)[C-]1C=C1 | 1644.7
methoxycarbonyl: COC(=O)C1C=C1 | COC(=O)[C-]1C=C1 | 1651.2
carbamoyl: NC(=O)C1C=C1 | NC(=O)[C-]1C=C1 | 1663.8

methylsulfonyl: CS(=O)(=O)c1cccc(S(=O)(=O)NCO)c1 | CS(=O)(=O)c1cccc(S(=O)(=O)[N-]CO)c1 | 1385.2
formyl: O=Cc1cccc(S(=O)(=O)NCO)c1 | O=Cc1cccc(S(=O)(=O)[N-]CO)c1 | 1389.4
trifluoromethyl: O=S(=O)(NCO)c1cccc(C(F)(F)F)c1 | O=S(=O)([N-]CO)c1cccc(C(F)(F)F)c1 | 1390.5
carbamoyl: NC(=O)c1cccc(S(=O)(=O)NCO)c1 | NC(=O)c1cccc(S(=O)(=O)[N-]CO)c1 | 1394.2
carboxy: O=C(O)c1cccc(S(=O)(=O)NCO)c1 | O=C(O)c1cccc(S(=O)(=O)[N-]CO)c1 | 1397.7
chloro: O=S(=O)(NCO)c1cccc(Cl)c1 | O=S(=O)([N-]CO)c1cccc(Cl)c1 | 1398.5
methoxycarbonyl: COC(=O)c1cccc(S(=O)(=O)NCO)c1 | COC(=O)c1cccc(S(=O)(=O)[N-]CO)c1 | 1401.6
acetamido: CC(=O)Nc1cccc(S(=O)(=O)NCO)c1 | CC(=O)Nc1cccc(S(=O)(=O)[N-]CO)c1 | 1404.0
ethynyl: C#Cc1cccc(S(=O)(=O)NCO)c1 | C#Cc1cccc(S(=O)(=O)[N-]CO)c1 | 1404.6
acetoxy: CC(=O)Oc1cccc(S(=O)(=O)NCO)c1 | CC(=O)Oc1cccc(S(=O)(=O)[N-]CO)c1 | 1406.1
methylthio: CSc1cccc(S(=O)(=O)NCO)c1 | CSc1cccc(S(=O)(=O)[N-]CO)c1 | 1407.8
hydroxy: O=S(=O)(NCO)c1cccc(O)c1 | O=S(=O)([N-]CO)c1cccc(O)c1 | 1409.3
phenyl: O=S(=O)(NCO)c1cccc(-c2ccccc2)c1 | O=S(=O)([N-]CO)c1cccc(-c2ccccc2)c1 | 1410.9
vinyl: C=Cc1cccc(S(=O)(=O)NCO)c1 | C=Cc1cccc(S(=O)(=O)[N-]CO)c1 | 1411.0
methoxy: COc1cccc(S(=O)(=O)NCO)c1 | COc1cccc(S(=O)(=O)[N-]CO)c1 | 1413.8
tert-butyl: CC(C)(C)c1cccc(S(=O)(=O)NCO)c1 | CC(C)(C)c1cccc(S(=O)(=O)[N-]CO)c1 | 1416.4
isopropyl: CC(C)c1cccc(S(=O)(=O)NCO)c1 | CC(C)c1cccc(S(=O)(=O)[N-]CO)c1 | 1416.6
aminomethyl: NCc1cccc(S(=O)(=O)NCO)c1 | NCc1cccc(S(=O)(=O)[N-]CO)c1 | 1416.7
cyclopropyl: O=S(=O)(NCO)c1cccc(C2CC2)c1 | O=S(=O)([N-]CO)c1cccc(C2CC2)c1 | 1418.0
amino: Nc1cccc(S(=O)(=O)NCO)c1 | Nc1cccc(S(=O)(=O)[N-]CO)c1 | 1421.4